## Electron affinities of radicals (computed, isolated molecules, 298.15 K, ±0.4 kcal/mol)

radical       anion          electron affinity (kcal/mol)
[C]#CCC(=C)C  [C-]#CCC(=C)C  68.3